**Electron affinities of radicals, calculated (isolated molecules, 298.15 K, machine-learned potential, ±0.5 kcal/mol)**

| radical | anion | electron affinity (kcal/mol) |
| --- | --- | --- |
| O=C1OCC(C(F)(F)F)[C]1Oc1ccccc1 | O=C1OCC(C(F)(F)F)[C-]1Oc1ccccc1 | 54.1 |
| O=C1OCC(C(F)F)[C]1C(F)F | O=C1OCC(C(F)F)[C-]1C(F)F | 68.3 |
| O=C1OCC(C2CO2)[C]1CF | O=C1OCC(C2CO2)[C-]1CF | 57.2 |